# Bond strengths, computed (isolated molecules, 298.15 K, ±0.5 kcal/mol)

## NCc1cnccc1CO

bond: radicals formed; bond dissociation enthalpy (kcal/mol)
- C-N: [NH2] (amino radical) + [CH2]c1cnccc1CO; 77.3
- C-H: NCc1cnccc1[CH]O + [H] (hydrogen atom); 79.5
- C-H: N[CH]c1cnccc1CO + [H] (hydrogen atom); 85.5
- C-O: [CH2]c1ccncc1CN + [OH] (hydroxyl radical); 85.8
- C-C: [CH2]N + OCc1[c]cncc1; 99.6
- N-H: [NH]Cc1cnccc1CO + [H] (hydrogen atom); 101.7
- C-C: NCc1[c]ccnc1 + [CH2]O; 102.4
- C-H: NCc1[c]nccc1CO + [H] (hydrogen atom); 106.9
- C-H: NCc1cn[c]cc1CO + [H] (hydrogen atom); 107.4
- O-H: NCc1cnccc1C[O] + [H] (hydrogen atom); 110.0
- C-H: NCc1cnc[c]c1CO + [H] (hydrogen atom); 113.2

## NCc1cnccc1Cc1ccccc1

- C-N: [NH2] (amino radical) + [CH2]c1cnccc1Cc1ccccc1; 74.0
- C-H: N[CH]c1cnccc1Cc1ccccc1 + [H] (hydrogen atom); 81.0
- C-H: NCc1cnccc1[CH]c1ccccc1 + [H] (hydrogen atom); 84.2
- C-C: NCc1[c]ccnc1 + [CH2]c1ccccc1 (benzyl radical); 91.4
- C-C: [CH2]c1ccncc1CN + [c]1ccccc1 (phenyl radical); 92.5
- C-C: [CH2]N + [c]1cnccc1Cc1ccccc1; 96.7
- N-H: [NH]Cc1cnccc1Cc1ccccc1 + [H] (hydrogen atom); 100.9
- C-H: NCc1[c]nccc1Cc1ccccc1 + [H] (hydrogen atom); 106.9
- C-H: NCc1cn[c]cc1Cc1ccccc1 + [H] (hydrogen atom); 107.3
- C-H: NCc1cnccc1Cc1c[c]ccc1 + [H] (hydrogen atom); 112.5
- C-H: NCc1cnccc1Cc1[c]cccc1 + [H] (hydrogen atom); 112.9
- C-H: NCc1cnc[c]c1Cc1ccccc1 + [H] (hydrogen atom); 112.9
- C-H: NCc1cnccc1Cc1cc[c]cc1 + [H] (hydrogen atom); 112.9

## NCc1cnccc1N

- C-N: [NH2] (amino radical) + [CH2]c1cnccc1N; 76.6
- C-H: N[CH]c1cnccc1N + [H] (hydrogen atom); 85.2
- N-H: [NH]c1ccncc1CN + [H] (hydrogen atom); 97.5
- C-C: [CH2]N + Nc1[c]cncc1; 99.9
- N-H: [NH]Cc1cnccc1N + [H] (hydrogen atom); 102.0
- C-H: NCc1[c]nccc1N + [H] (hydrogen atom); 106.8
- C-H: NCc1cn[c]cc1N + [H] (hydrogen atom); 107.2
- C-N: NCc1[c]ccnc1 + [NH2] (amino radical); 109.4
- C-H: NCc1cnc[c]c1N + [H] (hydrogen atom); 113.5